Acidities, computed (isolated molecules, 298.15 K, machine-learned potential, ±0.5 kcal/mol)

NC(N)C(=O)O

ion formed: atom | deprotonation enthalpy (kcal/mol)
- NC(N)C(=O)[O-]: O | 339.8
- N[C-](N)C(=O)O: C | 371.6

NC(Nc1ccc(F)cc1)C(=O)O

- NC(Nc1ccc(F)cc1)C(=O)[O-]: O | 326.9
- NC([N-]c1ccc(F)cc1)C(=O)O: N | 339.8
- N[C-](Nc1ccc(F)cc1)C(=O)O: C | 357.7